## Acidities (computed, gas phase, 298.15 K, from a machine-learned potential, ±0.02 eV)

### C=NC(=O)CCCO

ion formed,atom,deprotonation enthalpy (eV)
C=NC(=O)[CH-]CCO,C,15.141
C=NC(=O)CCC[O-],O,15.765

### OB(O)PCCF

ion formed,atom,deprotonation enthalpy (eV)
[O-]B(O)PCCF,O,14.897